Isomers of C12H11F3O2S (calculated, gas phase, 298.15 K, ±0.3 kcal/mol):

{"isomer": "C=C[C@H](Oc1ccccc1)S/C=C\\OC(F)(F)F", "enthalpy_above_the_lowest_of_these_kcal_per_mol": 0.0}
{"isomer": "C=C[C@H](Oc1ccccc1)S/C=C/OC(F)(F)F", "enthalpy_above_the_lowest_of_these_kcal_per_mol": 1.7}